Effects of one substituent, computed (gas phase, 298.15 K, from a machine-learned potential, ±2 kJ/mol):

Bond dissociation enthalpy

substituent: molecule, product, bond dissociation enthalpy (kJ/mol)
phenyl: CC(=O)NCOC(=O)Cc1ccccc1, CC(=O)NCOC(=O)[CH]c1ccccc1 + [H], 357.7
4-fluorophenyl: CC(=O)NCOC(=O)Cc1ccc(F)cc1, CC(=O)NCOC(=O)[CH]c1ccc(F)cc1 + [H], 364.8
mercapto: CC(=O)NCOC(=O)CS, CC(=O)NCOC(=O)[CH]S + [H], 352.5
chloro: CC(=O)NCOC(=O)CCl, CC(=O)NCOC(=O)[CH]Cl + [H], 382.5
cyclopropyl: CC(=O)NCOC(=O)CC1CC1, CC(=O)NCOC(=O)[CH]C1CC1 + [H], 376.3
ethynyl: C#CCC(=O)OCNC(C)=O, C#C[CH]C(=O)OCNC(C)=O + [H], 358.4
isopropyl: CC(=O)NCOC(=O)CC(C)C, CC(=O)NCOC(=O)[CH]C(C)C + [H], 394.8
nitro: CC(=O)NCOC(=O)C[N+](=O)[O-], CC(=O)NCOC(=O)[CH][N+](=O)[O-] + [H], 414.2
aminomethyl: CC(=O)NCOC(=O)CCN, CC(=O)NCOC(=O)[CH]CN + [H], 403.6
cyano: CC(=O)NCOC(=O)CC#N, CC(=O)NCOC(=O)[CH]C#N + [H], 381.5
trifluoromethyl: CC(=O)NCOC(=O)CC(F)(F)F, CC(=O)NCOC(=O)[CH]C(F)(F)F + [H], 419.2
benzyl: CC(=O)NCOC(=O)CCc1ccccc1, CC(=O)NCOC(=O)[CH]Cc1ccccc1 + [H], 405.6
methoxycarbonyl: COC(=O)CC(=O)OCNC(C)=O, COC(=O)[CH]C(=O)OCNC(C)=O + [H], 409.3
amino: CC(=O)NCOC(=O)CN, CC(=O)NCOC(=O)[CH]N + [H], 330.8
vinyl: C=CCC(=O)OCNC(C)=O, C=C[CH]C(=O)OCNC(C)=O + [H], 340.4
dimethylphosphoryl: CC(=O)NCOC(=O)CP(C)(C)=O, CC(=O)NCOC(=O)[CH]P(C)(C)=O + [H], 422.3
formyl: CC(=O)NCOC(=O)CC=O, CC(=O)NCOC(=O)[CH]C=O + [H], 379.9
methylsulfonyl: CC(=O)NCOC(=O)CS(C)(=O)=O, CC(=O)NCOC(=O)[CH]S(C)(=O)=O + [H], 431.0
hydroxymethyl: CC(=O)NCOC(=O)CCO, CC(=O)NCOC(=O)[CH]CO + [H], 402.4
H: CC(=O)NCOC(C)=O, [CH2]C(=O)OCNC(C)=O + [H], 412.2
methylthio: CSCC(=O)OCNC(C)=O, CS[CH]C(=O)OCNC(C)=O + [H], 356.6
bromo: CC(=O)NCOC(=O)CBr, CC(=O)NCOC(=O)[CH]Br + [H], 388.5
acetyl: CC(=O)CC(=O)OCNC(C)=O, CC(=O)[CH]C(=O)OCNC(C)=O + [H], 402.4
acetamido: CC(=O)NCOC(=O)CNC(C)=O, CC(=O)N[CH]C(=O)OCNC(C)=O + [H], 365.5
trifluoromethoxy: CC(=O)NCOC(=O)COC(F)(F)F, CC(=O)NCOC(=O)[CH]OC(F)(F)F + [H], 388.3
fluoro: CC(=O)NCOC(=O)CF, CC(=O)NCOC(=O)[CH]F + [H], 392.1
carbamoyl: CC(=O)NCOC(=O)CC(N)=O, CC(=O)NCOC(=O)[CH]C(N)=O + [H], 388.9
acetoxy: CC(=O)NCOC(=O)COC(C)=O, CC(=O)NCOC(=O)[CH]OC(C)=O + [H], 396.5
methyl: CCC(=O)OCNC(C)=O, C[CH]C(=O)OCNC(C)=O + [H], 390.9
methoxy: COCC(=O)OCNC(C)=O, CO[CH]C(=O)OCNC(C)=O + [H], 365.5
dimethylamino: CC(=O)NCOC(=O)CN(C)C, CC(=O)NCOC(=O)[CH]N(C)C + [H], 333.2
tert-butyl: CC(=O)NCOC(=O)CC(C)(C)C, CC(=O)NCOC(=O)[CH]C(C)(C)C + [H], 409.1
hydroxy: CC(=O)NCOC(=O)CO, CC(=O)NCOC(=O)[CH]O + [H], 353.4
ethyl: CCCC(=O)OCNC(C)=O, CC[CH]C(=O)OCNC(C)=O + [H], 405.0
carboxy: CC(=O)NCOC(=O)CC(=O)O, CC(=O)NCOC(=O)[CH]C(=O)O + [H], 401.9
oxiranyl: CC(=O)NCOC(=O)CC1CO1, CC(=O)NCOC(=O)[CH]C1CO1 + [H], 387.2

substituent: molecule, product, bond dissociation enthalpy (kJ/mol)
ethyl: CCCC(O)C(N)=O, CCC[CH]C(N)=O + [OH], 382.8
isopropenyl: C=C(C)CC(O)C(N)=O, C=C(C)C[CH]C(N)=O + [OH], 384.5
nitro: NC(=O)C(O)C[N+](=O)[O-], NC(=O)[CH]C[N+](=O)[O-] + [OH], 394.2
methyl: CCC(O)C(N)=O, CC[CH]C(N)=O + [OH], 384.3
methoxycarbonyl: COC(=O)CC(O)C(N)=O, COC(=O)C[CH]C(N)=O + [OH], 394.5
H: CC(O)C(N)=O, C[CH]C(N)=O + [OH], 380.0

Proton affinity

substituent: molecule, product, proton affinity (kJ/mol)
dimethylamino: C=Cc1ccnc(N(C)C)c1, C=Cc1cc[nH+]c(N(C)C)c1, 986.2
mercapto: C=Cc1ccnc(S)c1, C=Cc1cc[nH+]c(S)c1, 936.2
amino: C=Cc1ccnc(N)c1, C=Cc1cc[nH+]c(N)c1, 962.2
bromo: C=Cc1ccnc(Br)c1, C=Cc1cc[nH+]c(Br)c1, 923.9
cyano: C=Cc1ccnc(C#N)c1, C=Cc1cc[nH+]c(C#N)c1, 892.8
nitro: C=Cc1ccnc([N+](=O)[O-])c1, C=Cc1cc[nH+]c([N+](=O)[O-])c1, 894.5
fluoro: C=Cc1ccnc(F)c1, C=Cc1cc[nH+]c(F)c1, 904.2
methylsulfonyl: C=Cc1ccnc(S(C)(=O)=O)c1, C=Cc1cc[nH+]c(S(C)(=O)=O)c1, 916.3
phenyl: C=Cc1ccnc(-c2ccccc2)c1, C=Cc1cc[nH+]c(-c2ccccc2)c1, 970.9
aminomethyl: C=Cc1ccnc(CN)c1, C=Cc1cc[nH+]c(CN)c1, 991.7
acetyl: C=Cc1ccnc(C(C)=O)c1, C=Cc1cc[nH+]c(C(C)=O)c1, 945.0
hydroxy: C=Cc1ccnc(O)c1, C=Cc1cc[nH+]c(O)c1, 929.5
cyclopropyl: C=Cc1ccnc(C2CC2)c1, C=Cc1cc[nH+]c(C2CC2)c1, 963.3
chloro: C=Cc1ccnc(Cl)c1, C=Cc1cc[nH+]c(Cl)c1, 920.6
benzyl: C=Cc1ccnc(Cc2ccccc2)c1, C=Cc1cc[nH+]c(Cc2ccccc2)c1, 983.3
ethyl: C=Cc1ccnc(CC)c1, C=Cc1cc[nH+]c(CC)c1, 966.0
H: C=Cc1ccncc1, C=Cc1cc[nH+]cc1, 947.5
vinyl: C=Cc1ccnc(C=C)c1, C=Cc1cc[nH+]c(C=C)c1, 957.3
carboxy: C=Cc1ccnc(C(=O)O)c1, C=Cc1cc[nH+]c(C(=O)O)c1, 930.1
carbamoyl: C=Cc1ccnc(C(N)=O)c1, C=Cc1cc[nH+]c(C(N)=O)c1, 934.6
methoxycarbonyl: C=Cc1ccnc(C(=O)OC)c1, C=Cc1cc[nH+]c(C(=O)OC)c1, 959.4
formyl: C=Cc1ccnc(C=O)c1, C=Cc1cc[nH+]c(C=O)c1, 928.9
tert-butyl: C=Cc1ccnc(C(C)(C)C)c1, C=Cc1cc[nH+]c(C(C)(C)C)c1, 972.0
methoxy: C=Cc1ccnc(OC)c1, C=Cc1cc[nH+]c(OC)c1, 948.8
isopropyl: C=Cc1ccnc(C(C)C)c1, C=Cc1cc[nH+]c(C(C)C)c1, 968.7
ethynyl: C#Cc1cc(C=C)ccn1, C#Cc1cc(C=C)cc[nH+]1, 948.3
trifluoromethyl: C=Cc1ccnc(C(F)(F)F)c1, C=Cc1cc[nH+]c(C(F)(F)F)c1, 904.9
hydroxymethyl: C=Cc1ccnc(CO)c1, C=Cc1cc[nH+]c(CO)c1, 965.8
acetoxy: C=Cc1ccnc(OC(C)=O)c1, C=Cc1cc[nH+]c(OC(C)=O)c1, 956.0
methylthio: C=Cc1ccnc(SC)c1, C=Cc1cc[nH+]c(SC)c1, 949.4